## Heats of reaction, computed (gas phase, 298.15 K, from a machine-learned potential, ±0.03 eV)

reaction: heat of reaction (eV); Gibbs energy of reaction (eV)
- C=CC(NC=CCO)OC(C)=O + C (methane) -> C=CNC(C=C)OC(C)=O + CCO (ethanol): 0.172; 0.076
- C=CC(NC=CCO)OC(C)=O + O (water) -> C=CC(O)NC=CCO + CC(=O)O (acetic acid): 0.124; 0.054
- C=CC(NC=CCO)OC(C)=O + ClCl (chlorine) -> C=CC(NC=CC(O)Cl)OC(C)=O + Cl (hydrogen chloride): -1.466; -1.414
- C=CC(NC=CCO)OC(C)=O + Cl (hydrogen chloride) -> C=CC(NCC(Cl)CO)OC(C)=O: -0.537; -0.020
- C=CC(NC=CCO)OC(C)=O + BrBr (bromine) -> CC(=O)OC(NC=CCO)C(Br)CBr: -1.230; -0.717
- C=CC(NC=CCO)OC(C)=O + BrBr (bromine) -> C=CC(NC(Br)C(Br)CO)OC(C)=O: -1.200; -0.671
- C=CC(NC=CCO)OC(C)=O + [H][H] (hydrogen) -> C=CC(NCCCO)OC(C)=O: -1.114; -0.694
- C=CC(NC=CCO)OC(C)=O + O (water) -> CC(=O)OC(CCO)NC=CCO: -0.439; 0.033
- C=CC(NC=CCl)C(=C)C + BrBr (bromine) -> C=C(C)C(NC=CCl)C(Br)CBr: -1.203; -0.672
- C=CC(NC=CCl)C(=C)C + [H][H] (hydrogen) -> C=CC(NC=CCl)C(C)C: -1.258; -0.868
- C=CC(NC=CCl)C(=C)C + C=CC=C (1,3-butadiene) -> C=CC(NC1CC=CCC1Cl)C(=C)C: -1.605; -0.937
- C=CC(NC=CCl)C(=C)C + Cl (hydrogen chloride) -> C=C(C)C(CCCl)NC=CCl: -0.690; -0.218
- C=CC(NC=CCl)C(=C)C + BrBr (bromine) -> C=CC(NC=CCl)C(C)(Br)CBr: -1.311; -0.782
- C=CC(NC=CCl)C(=C)C + Br (hydrogen bromide) -> C=CC(NCC(Cl)Br)C(=C)C: -0.398; 0.081
- C=CC(NC=CCl)C(=C)C + O (water) -> C=CC(NC=CCl)C(C)(C)O: -0.617; -0.106
- C=CC(NC=CCl)C(=C)C + ClCl (chlorine) -> C=CC(NC=CCl)C(=C)CCl + Cl (hydrogen chloride): -1.181; -1.150
- C=CC(NC=CF)S(C)=O + ClCl (chlorine) -> C=CC(Cl)(NC=CF)S(C)=O + Cl (hydrogen chloride): -1.260; -1.224
- C=CC(NC=CF)S(C)=O + BrBr (bromine) -> C=CC(NC(Br)C(F)Br)S(C)=O: -1.219; -0.698
- C=CC(NC=CF)S(C)=O + C (methane) -> C=C (ethylene) + CC(NC=CF)S(C)=O: 0.184; 0.161
- C=CC(NC=CF)S(C)=O + Cl (hydrogen chloride) -> C=CC(NCC(F)Cl)S(C)=O: -0.614; -0.131
- C=CC(NC=CF)S(C)=O + BrBr (bromine) -> CS(=O)C(NC=CF)C(Br)CBr: -1.214; -0.675
- C=CC(NC=CF)S(C)=O + C=CC=C (1,3-butadiene) -> CS(=O)C(NC=CF)C1CC=CCC1: -1.706; -1.043
- C=CC(NC=CF)S(C)=O + O (water) -> C=CC(NCC(O)F)S(C)=O: -0.896; -0.334
- C=CC(NC=CF)S(C)=O + O (water) -> CC(O)C(NC=CF)S(C)=O: -0.603; -0.087